Tautomers (calculated, gas phase, 298.15 K, ±1.7 to 4 kJ/mol)

| tautomer A | tautomer B | ΔH (A to B) (kJ/mol) | ΔG (A to B) (kJ/mol) |
| --- | --- | --- | --- |
| C=C(O)C1OCC1CC | CCC1COC1C(C)=O | -40 | -43 |
| CCC1COC1=C(C)O | CCC1COC1C(C)=O | -37 | -37 |
| CCC1Cc2nnoc2C(Cl)C1COC1=NN=NC(=O)C1 | CCC1Cc2nnoc2C(Cl)C1COc1cc(O)nnn1 | -84 | -82 |
| CCC1Cc2nnoc2C(Cl)C1COc1cc(=O)nn[nH]1 | CCC1Cc2nnoc2C(Cl)C1COc1cc(O)nnn1 | -38 | -35 |
| CCC1Cc2nnoc2C(Cl)C1COc1cc(=O)[nH]nn1 | CCC1Cc2nnoc2C(Cl)C1COc1cc(O)nnn1 | 7 | 7 |
| CCCC(C)(NN)c1n[nH]c(=NC)s1 | CCCC(C)(NN)c1nnc(NC)s1 | -13 | -8 |
| CCCC(CCl)N1CSCCCC1N=C(C)O | CCCC(CCl)N1CSCCCC1NC(C)=O | -61 | -64 |
| C=C(O)NC1CCCSCN1C(CCl)CCC | CCCC(CCl)N1CSCCCC1NC(C)=O | -109 | -115 |